Computed bonds broken and formed (gas phase, 298.15 K, bond dissociation enthalpies in kcal/mol, ±0.4 kcal/mol)

CP(C)C=NO + methane, C → CC(=NO)P(C)C + hydrogen, [H][H]; broken C-H in CP(C)C=NO 98.3, C-H in methane, C 104.7; formed C-C in CC(=NO)P(C)C 91.3, H-H in hydrogen, [H][H] 104.1; ΔH 203.0 - 195.4 = 7.6 kcal/mol